# Conformers, computed (isolated molecules, atoms numbered as in the SMILES, hydrogens last, from a machine-learned potential, ±0.1 kcal/mol)

## CSCNC(=O)[C@@H](N)CO

conformer	shape	ΔE (kcal/mol)
1	C1-S2-C3-N4 65°; S2-C3-N4-C5 -106°; C3-N4-C5-O6 -4°; N4-C5-C7-N8 25°; C5-C7-N8-H18 -163°	0.00
2	C1-S2-C3-N4 -68°; S2-C3-N4-C5 -91°; C3-N4-C5-O6 -6°; N4-C5-C7-N8 25°; C5-C7-N8-H18 81°	1.46
3	C1-S2-C3-N4 -69°; S2-C3-N4-C5 -92°; C3-N4-C5-O6 -7°; N4-C5-C7-N8 15°; C5-C7-N8-H18 84°; hydrogen bond O10-H···O6 1.94 Å	1.59
4	C1-S2-C3-N4 -67°; S2-C3-N4-C5 104°; C3-N4-C5-O6 5°; N4-C5-C7-N8 161°; C5-C7-N8-H18 -84°; hydrogen bond O10-H···N8 2.23 Å	2.29
5	C1-S2-C3-N4 65°; S2-C3-N4-C5 -104°; C3-N4-C5-O6 -6°; N4-C5-C7-N8 17°; C5-C7-N8-H18 77°	2.31

## CSCNC(=O)C(N)N

conformer	shape	ΔE (kcal/mol)
1	C1-S2-C3-N4 66°; S2-C3-N4-C5 -105°; C3-N4-C5-O6 -4°; N4-C5-C7-N8 19°; C5-C7-N8-H17 -159°	0.00
2	C1-S2-C3-N4 -66°; S2-C3-N4-C5 105°; C3-N4-C5-O6 3°; N4-C5-C7-N8 157°; C5-C7-N8-H17 -62°	1.30
3	C1-S2-C3-N4 66°; S2-C3-N4-C5 -104°; C3-N4-C5-O6 -5°; N4-C5-C7-N8 23°; C5-C7-N8-H17 -172°	1.31
4	C1-S2-C3-N4 177°; S2-C3-N4-C5 101°; C3-N4-C5-O6 8°; N4-C5-C7-N8 -153°; C5-C7-N8-H17 63°	3.98

## CSCNC(=O)[C@@H](N)NC(C)=O

conformer	shape	ΔE (kcal/mol)
1	C1-S2-C3-N4 -65°; S2-C3-N4-C5 106°; C3-N4-C5-O6 0°; N4-C5-C7-N8 179°; C5-C7-N8-H20 -123°; hydrogen bond N4-H···O12 1.93 Å; hydrogen bond N8-H···O6 2.08 Å	0.00
2	C1-S2-C3-N4 -66°; S2-C3-N4-C5 105°; C3-N4-C5-O6 7°; N4-C5-C7-N8 23°; C5-C7-N8-H20 75°; hydrogen bond N8-H···O12 2.21 Å	0.34
3	C1-S2-C3-N4 67°; S2-C3-N4-C5 94°; C3-N4-C5-O6 5°; N4-C5-C7-N8 -176°; C5-C7-N8-H20 -127°; hydrogen bond N4-H···O12 1.90 Å; hydrogen bond N8-H···O6 2.08 Å	0.70
4	C1-S2-C3-N4 -73°; S2-C3-N4-C5 -85°; C3-N4-C5-O6 -15°; N4-C5-C7-N8 155°; C5-C7-N8-H20 39°; hydrogen bond N4-H···O12 2.08 Å	1.30
5	C1-S2-C3-N4 -176°; S2-C3-N4-C5 -101°; C3-N4-C5-O6 -7°; N4-C5-C7-N8 32°; C5-C7-N8-H20 -172°	1.56

## CSCNC(=O)[C@@H](N)O

conformer	shape	ΔE (kcal/mol)
1	C1-S2-C3-N4 -65°; S2-C3-N4-C5 105°; C3-N4-C5-O6 4°; N4-C5-C7-N8 35°; C5-C7-N8-H17 75°; hydrogen bond O9-H···O6 2.02 Å	0.00
2	C1-S2-C3-N4 66°; S2-C3-N4-C5 -106°; C3-N4-C5-O6 -5°; N4-C5-C7-N8 33°; C5-C7-N8-H17 73°; hydrogen bond O9-H···O6 2.02 Å	0.21
3	C1-S2-C3-N4 65°; S2-C3-N4-C5 -105°; C3-N4-C5-O6 -5°; N4-C5-C7-N8 -142°; C5-C7-N8-H17 -30°	1.74
4	C1-S2-C3-N4 -66°; S2-C3-N4-C5 107°; C3-N4-C5-O6 4°; N4-C5-C7-N8 -139°; C5-C7-N8-H17 -150°	2.06
5	C1-S2-C3-N4 77°; S2-C3-N4-C5 150°; C3-N4-C5-O6 5°; N4-C5-C7-N8 35°; C5-C7-N8-H17 74°; hydrogen bond O9-H···O6 2.02 Å	2.65

## CSCNC(=O)[C@@H](N)S

conformer	shape	ΔE (kcal/mol)
1	C1-S2-C3-N4 -66°; S2-C3-N4-C5 104°; C3-N4-C5-O6 5°; N4-C5-C7-N8 16°; C5-C7-N8-H17 83°; hydrogen bond N4-H···N8 2.14 Å	0.00
2	C1-S2-C3-N4 66°; S2-C3-N4-C5 -104°; C3-N4-C5-O6 -5°; N4-C5-C7-N8 14°; C5-C7-N8-H17 -159°	0.22
3	C1-S2-C3-N4 -66°; S2-C3-N4-C5 106°; C3-N4-C5-O6 4°; N4-C5-C7-N8 -144°; C5-C7-N8-H17 -40°	1.62
4	C1-S2-C3-N4 64°; S2-C3-N4-C5 -105°; C3-N4-C5-O6 -8°; N4-C5-C7-N8 178°; C5-C7-N8-H17 -59°	2.38